## Conformers, calculated (gas phase, atoms numbered as in the SMILES, hydrogens last, from a machine-learned potential, ±0.4 kJ/mol)

### CN(C)[C@H](CO)[C@H]1CC[C@H](Cc2cccc3cncnc23)S1

{"conformer": "1", "shape": "C1-N2-C4-C5 -142°; N2-C4-C5-O6 49°; C4-C5-O6-H32 -38°; N2-C4-C7-C8 -170°; C9-C10-C11-C12 65°; hydrogen bond O6-H···N2 2.08 Å", "delta_e_kj_per_mol": 0.00}
{"conformer": "2", "shape": "C1-N2-C4-C5 169°; N2-C4-C5-O6 -40°; C4-C5-O6-H32 23°; N2-C4-C7-C8 69°; C9-C10-C11-C12 -51°; hydrogen bond O6-H···N2 2.04 Å", "delta_e_kj_per_mol": 4.02}
{"conformer": "3", "shape": "C1-N2-C4-C5 43°; N2-C4-C5-O6 56°; C4-C5-O6-H32 177°; N2-C4-C7-C8 -173°; C9-C10-C11-C12 61°", "delta_e_kj_per_mol": 9.55}
{"conformer": "4", "shape": "C1-N2-C4-C5 -94°; N2-C4-C5-O6 62°; C4-C5-O6-H32 -78°; N2-C4-C7-C8 -47°; C9-C10-C11-C12 179°", "delta_e_kj_per_mol": 12.60}
{"conformer": "5", "shape": "C1-N2-C4-C5 -160°; N2-C4-C5-O6 159°; C4-C5-O6-H32 26°; N2-C4-C7-C8 86°; C9-C10-C11-C12 179°", "delta_e_kj_per_mol": 12.72}

### CN(C)[C@H](CO)[C@H]1CC[C@@H](Cc2cccc3cncnc23)S1

{"conformer": "1", "shape": "C1-N2-C4-C5 78°; N2-C4-C5-O6 59°; C4-C5-O6-H32 -42°; N2-C4-C7-C8 92°; C9-C10-C11-C12 174°; hydrogen bond O6-H···N2 2.27 Å", "delta_e_kj_per_mol": 0.00}
{"conformer": "2", "shape": "C1-N2-C4-C5 -65°; N2-C4-C5-O6 -42°; C4-C5-O6-H32 25°; N2-C4-C7-C8 63°; C9-C10-C11-C12 -61°; hydrogen bond O6-H···N2 2.08 Å", "delta_e_kj_per_mol": 0.15}
{"conformer": "3", "shape": "C1-N2-C4-C5 -73°; N2-C4-C5-O6 -58°; C4-C5-O6-H32 42°; N2-C4-C7-C8 161°; C9-C10-C11-C12 -180°; hydrogen bond O6-H···N2 2.22 Å", "delta_e_kj_per_mol": 1.34}
{"conformer": "4", "shape": "C1-N2-C4-C5 -128°; N2-C4-C5-O6 -56°; C4-C5-O6-H32 63°; N2-C4-C7-C8 -179°; C9-C10-C11-C12 178°", "delta_e_kj_per_mol": 6.54}
{"conformer": "5", "shape": "C1-N2-C4-C5 173°; N2-C4-C5-O6 -43°; C4-C5-O6-H32 24°; N2-C4-C7-C8 65°; C9-C10-C11-C12 54°; hydrogen bond O6-H···N2 2.08 Å", "delta_e_kj_per_mol": 7.30}

### CN(C)[C@H](CO)[C@@H]1CC[C@@H](Cc2cccc3cncnc23)S1

{"conformer": "1", "shape": "C1-N2-C4-C5 78°; N2-C4-C5-O6 49°; C4-C5-O6-H32 -35°; N2-C4-C7-C8 -60°; C9-C10-C11-C12 -177°; hydrogen bond O6-H···N2 2.10 Å", "delta_e_kj_per_mol": 0.00}
{"conformer": "2", "shape": "C1-N2-C4-C5 78°; N2-C4-C5-O6 57°; C4-C5-O6-H32 -41°; N2-C4-C7-C8 -156°; C9-C10-C11-C12 -177°; hydrogen bond O6-H···N2 2.21 Å", "delta_e_kj_per_mol": 0.95}
{"conformer": "3", "shape": "C1-N2-C4-C5 -78°; N2-C4-C5-O6 -82°; C4-C5-O6-H32 -88°; N2-C4-C7-C8 -67°; C9-C10-C11-C12 179°", "delta_e_kj_per_mol": 3.50}
{"conformer": "4", "shape": "C1-N2-C4-C5 46°; N2-C4-C5-O6 56°; C4-C5-O6-H32 68°; N2-C4-C7-C8 -51°; C9-C10-C11-C12 -178°", "delta_e_kj_per_mol": 4.90}
{"conformer": "5", "shape": "C1-N2-C4-C5 -152°; N2-C4-C5-O6 -83°; C4-C5-O6-H32 -81°; N2-C4-C7-C8 -62°; C9-C10-C11-C12 -179°", "delta_e_kj_per_mol": 6.96}

### CO[C@](O)(CN(C)C)C(C)(C)C

{"conformer": "1", "shape": "C1-O2-C3-O4 -15°; O2-C3-O4-H16 -88°; O2-C3-C5-N6 81°; C3-C5-N6-C7 -91°; O2-C3-C9-C10 62°; hydrogen bond O4-H···N6 1.96 Å", "delta_e_kj_per_mol": 0.00}
{"conformer": "2", "shape": "C1-O2-C3-O4 53°; O2-C3-O4-H16 -96°; O2-C3-C5-N6 108°; C3-C5-N6-C7 -140°; O2-C3-C9-C10 -177°; hydrogen bond O4-H···N6 1.92 Å", "delta_e_kj_per_mol": 3.84}
{"conformer": "3", "shape": "C1-O2-C3-O4 50°; O2-C3-O4-H16 -136°; O2-C3-C5-N6 127°; C3-C5-N6-C7 -96°; O2-C3-C9-C10 -62°; hydrogen bond O4-H···N6 1.88 Å", "delta_e_kj_per_mol": 8.69}
{"conformer": "4", "shape": "C1-O2-C3-O4 178°; O2-C3-O4-H16 -81°; O2-C3-C5-N6 70°; C3-C5-N6-C7 147°; O2-C3-C9-C10 81°; hydrogen bond O4-H···N6 2.02 Å", "delta_e_kj_per_mol": 19.29}